Calculated acidities (gas phase, 298.15 K, machine-learned potential, ±0.5 kcal/mol)

**COc1cccc(C(=O)CO)c1**

ion formed: atom; deprotonation enthalpy (kcal/mol)
- COc1cccc(C(=O)[CH-]O)c1: C; 353.4
- COc1cccc(C(=O)C[O-])c1: O; 364.0

**C=CNC(=S)NC(C)C**

- C=CNC(=S)[N-]C(C)C: N; 338.4
- C=C[N-]C(=S)NC(C)C: N; 339.3

**CC(=O)Oc1cc(C(F)(F)F)no1**

- [CH2-]C(=O)Oc1cc(C(F)(F)F)no1: C; 344.1

**CS(=O)(=O)c1cnc(C2CC2)nc1**

- [CH2-]S(=O)(=O)c1cnc(C2CC2)nc1: C; 356.0

**CON1C(=O)CC(=O)NC1=O**

- COn1c(=O)[cH-]c(=O)[nH]c1=O: C; 324.6
- CON1C(=O)CC(=O)[N-]C1=O: N; 332.0